# Reaction enthalpies from bond strengths, calculated (gas phase, 298.15 K, bond dissociation enthalpies in kcal/mol, machine-learned potential, ±0.5 kcal/mol)

CSc1csc(C)n1 + water (O) → CSc1csc(O)n1 + methane (C); broken C-C in CSc1csc(C)n1 104.4, O-H in water (O) 118.6; formed C-O in CSc1csc(O)n1 113.0, C-H in methane (C) 104.7; ΔH 223.0 - 217.7 = 5.3 kcal/mol